Computed electron affinities of radicals (gas phase, 298.15 K, from a machine-learned potential, ±2 kJ/mol):

radical: anion; electron affinity (kJ/mol)
Cc1ccc2c(c1)[N]C=C2C(C)(C)C: Cc1ccc2c(C(C)(C)C)c[n-]c2c1; 224.5
C[N]C1(CO)CCCN1: C[N-]C1(CO)CCCN1; 132.5
CNC1(C[O])CCCN1: CNC1(C[O-])CCCN1; 210.1
CNC1(CO)CCC[N]1: CNC1(CO)CCC[N-]1; 132.8
C[N]C(=O)C(CC=O)OC: C[N-]C(=O)C(CC=O)OC; 303.1
CNC(=O)[C](CC=O)OC: CNC(=O)[C-](CC=O)OC; 143.6
CNC(=O)C([CH]C=O)OC: CNC(=O)C([CH-]C=O)OC; 248.7
NC[CH]C(=O)C(O)c1ccc(N)cc1: NC[CH-]C(=O)C(O)c1ccc(N)cc1; 229.2
NCCC(=O)[C](O)c1ccc(N)cc1: NCCC(=O)[C-](O)c1ccc(N)cc1; 159.0
NCCC(=O)C([O])c1ccc(N)cc1: NCCC(=O)C([O-])c1ccc(N)cc1; 248.7
[NH]c1ccc(C(O)C(=O)CCN)cc1: [NH-]c1ccc(C(O)C(=O)CCN)cc1; 201.7